Isomers of C9H10O, computed (gas phase, 298.15 K, ±0.009 eV):

isomer: enthalpy above the lowest of these (eV)
C#CC[C@H]1C=C[C@@H](O)C=C1: 0.000
C#CC[C@H]1C=C[C@H](O)C=C1: 0.018